**Torsional profiles of N#C/C=C/C=O, calculated (isolated molecules, the rest relaxed at each angle, atoms numbered as in the SMILES, hydrogens last, machine-learned potential, ±0.4 kJ/mol)**

C3-C4-C5-O6 angle (degrees),torsional energy (kJ/mol)
0,4
15,5
30,8
45,13
60,19
75,25
90,29
105,27
120,20
135,12
150,6
165,1
180,0
195,1
210,6
225,12
240,20
255,27
270,29
285,25
300,19
315,13
330,8
345,5